## Molecules in contact, calculated (gas phase, best geometry found, against the relaxed molecules far apart, ±0.1 kcal/mol)

{"pair": "C=NCC1CC1 with Fc1ccccc1", "binding_energy_kcal_per_mol": 3.5}